Distorted molecules: calculated positions (Å), displacements from the relaxed shape (Å), forces (eV/Å, ±0.009) and work on the way back, half of force times distance (eV); atoms in the order of the SMILES, hydrogens last

CC(=O)NC1=C[C@@H]2C=CC[C@H]1C2:

{"atoms": ["C", "C", "O", "N", "C", "C", "C", "C", "C", "C", "C", "C", "H", "H", "H", "H", "H", "H", "H", "H", "H", "H", "H", "H", "H"],
 "positions": [[0.713, 3.314, 2.074], [0.97, 1.857, 1.742], [1.806, 1.116, 2.182], [-0.113, 1.421, 0.876], [-0.145, -0.022, 0.473], [0.565, -1.112, 0.787], [0.137, -2.13, -0.154], [0.779, -2.178, -1.469], [0.38, -1.183, -2.276], [-0.673, -0.092, -1.943], [-1.185, -0.339, -0.523], [-1.292, -1.883, -0.253], [-0.014, 3.343, 2.968], [0.256, 3.911, 1.251], [1.712, 3.713, 2.367], [-0.764, 1.959, 0.636], [1.552, -1.083, 1.351], [0.309, -3.209, 0.381], [1.514, -2.805, -1.705], [0.861, -1.136, -3.266], [-1.46, -0.251, -2.639], [-0.211, 0.934, -2.054], [-2.205, 0.256, -0.376], [-1.832, -2.398, -1.092], [-1.878, -2.078, 0.68]],
 "displacements": [[-0.032, 0.024, -0.026], [0.046, 0.024, -0.004], [-0.022, -0.037, -0.005], [-0.074, 0.09, -0.033], [0.007, -0.027, -0.021], [-0.053, -0.054, 0.021], [0.008, 0.086, -0.061], [-0.006, -0.069, -0.013], [-0.03, -0.042, 0.022], [-0.009, 0.048, 0.01], [0.027, 0.008, 0.006], [0.06, -0.033, 0.016], [-0.047, -0.031, 0.047], [-0.116, 0.037, -0.01], [0.013, 0.027, -0.061], [0.004, 0.001, 0.017], [0.046, -0.023, -0.02], [0.02, -0.015, 0.028], [-0.062, -0.008, 0.021], [-0.027, -0.093, -0.002], [0.024, -0.025, 0.033], [0.056, 0.059, 0.011], [-0.064, 0.044, 0.013], [-0.008, -0.014, 0.001], [0.027, -0.052, 0.028]],
 "forces": [[0.427, 0.472, 1.406], [-3.578, 0.16, -1.609], [0.195, 0.365, -0.106], [9.567, -8.873, 3.36], [-0.786, 3.758, 1.127], [3.214, 2.44, 1.214], [1.16, -6.828, 2.979], [-2.934, 4.232, 0.219], [0.732, 0.403, -1.357], [1.937, -0.779, 0.498], [-3.098, 0.565, -0.043], [-3.471, 1.023, -1.208], [1.258, 0.012, -1.253], [0.499, -0.625, 0.533], [-1.001, 0.161, -0.063], [-6.451, 5.318, -2.435], [-1.697, -0.224, -0.732], [-0.337, 2.114, -1.186], [2.713, -2.534, -0.932], [-0.398, 0.211, 0.352], [-0.782, 0.326, -0.693], [-0.582, -1.05, 0.006], [2.015, -1.196, -0.092], [0.665, 0.295, 0.653], [0.735, 0.256, -0.637]],
 "work": [[0.019], [0.077], [0.009], [0.809], [0.065], [0.138], [0.38], [0.139], [0.034], [0.025], [0.04], [0.131], [0.059], [0.043], [0.002], [0.031], [0.029], [0.036], [0.084], [0.005], [0.025], [0.047], [0.091], [0.004], [0.006]]}

Sum of the work: 2.328 eV. Energy above the relaxed shape: 2.300 eV

CSCC[C@@H](Cl)B(O)O:

{"atoms": ["C", "S", "C", "C", "C", "Cl", "B", "O", "O", "H", "H", "H", "H", "H", "H", "H", "H", "H", "H"],
 "positions": [[-0.216, 0.953, 2.665], [-0.632, 1.415, 0.727], [-1.444, -0.232, 0.367], [-1.352, -0.312, -1.114], [0.18, -0.801, -1.677], [0.335, -0.798, -3.403], [1.156, -0.157, -0.808], [1.759, -0.783, 0.356], [2.171, 0.599, -1.647], [0.353, 1.89, 3.185], [-0.985, 0.778, 3.145], [0.498, 0.176, 2.477], [-2.217, -0.149, 0.682], [-0.808, -0.91, 0.99], [-1.593, 0.53, -1.569], [-2.153, -0.927, -1.628], [0.083, -1.895, -1.336], [2.743, -0.371, 0.481], [1.77, 0.894, -2.226]],
 "displacements": [[-0.074, -0.056, 0.102], [-0.031, -0.002, -0.146], [-0.061, -0.093, -0.014], [-0.1, -0.014, 0.017], [0.084, 0.092, -0.146], [0.089, -0.01, -0.074], [-0.244, 0.1, 0.055], [-0.042, 0.02, 0.036], [0.006, -0.094, -0.193], [-0.007, 0.012, 0.206], [0.037, -0.013, -0.019], [-0.038, 0.018, -0.092], [0.213, -0.017, 0.003], [0.072, 0.044, 0.088], [-0.215, -0.144, 0.044], [-0.106, 0.015, -0.117], [-0.007, 0.065, -0.023], [0.145, 0.005, -0.163], [-0.073, -0.031, 0.102]],
 "forces": [[8.725, 5.141, -5.606], [0.171, -0.748, 2.476], [17.605, -0.507, -5.27], [1.157, -5.206, -1.338], [-6.579, -3.199, 1.866], [-0.117, 0.348, -0.345], [8.208, 1.222, 0.488], [1.86, 2.57, -1.191], [8.469, -8.75, 18.758], [-1.371, -2.176, -1.556], [-7.546, -2.01, 4.241], [0.094, -0.515, 0.394], [-16.733, 1.293, 6.472], [-0.687, -0.015, -1.013], [-0.514, 4.589, -1.624], [0.992, -0.339, 0.968], [0.573, 1.385, -0.696], [-3.784, -1.317, -0.607], [-10.521, 8.233, -16.416]],
 "work": [[0.753], [0.183], [0.476], [0.033], [0.56], [-0.006], [0.927], [0.035], [1.373], [0.169], [0.167], [0.025], [1.783], [0.07], [0.311], [0.112], [-0.051], [0.228], [0.581]]}

Sum of the work: 7.727 eV. Energy above the relaxed shape: 7.301 eV